## Computed bonds broken and formed (gas phase, 298.15 K, bond dissociation enthalpies in kcal/mol, machine-learned potential, ±0.5 kcal/mol)

Fc1ccccc1Cl + S -> Sc1ccccc1Cl + F
Broken: C-F in Fc1ccccc1Cl 125.6, S-H in S 90.9
Formed: C-S in Sc1ccccc1Cl 89.3, F-H in F 136.3
ΔH = 216.5 - 225.6 = -9.1 kcal/mol